Strip cut from graphene, hydrogen on its rim, C30H18, heated, 1.5 ps at each temperature, calculated:

| temperature (K) | bonds left from before heating | pieces | outcome |
| --- | --- | --- | --- |
| 1000 | 100% | 1 | holds its shape |
| 1800 | 100% | 1 | holds its shape |
| 2500 | 100% | 1 | holds its shape |
| 3200 | 100% | 1 | holds its shape |
| 4000 | 100% | 1 | bends but holds |